Geometry, computed (isolated molecules, Å, at the energy minimum):

28
C8H17NOSi
H -0.03 -0.03 -3.31
H 0.76 2.03 0.42
H 2.15 1.11 -0.17
H 2.11 1.67 1.50
C -1.48 0.61 -1.80
C -0.57 -0.90 -0.07
C -1.58 0.17 -0.35
Si 0.67 -0.31 1.24
H 0.63 0.84 -1.93
C 0.05 -1.20 -1.45
H -1.02 0.71 2.72
N -1.70 2.04 -1.92
C -0.24 -0.03 2.84
H 1.10 -1.52 -1.40
H 2.67 -1.36 2.23
H -2.44 2.30 -1.27
O -2.36 0.67 0.44
C -0.11 0.11 -2.24
C 1.95 -1.65 1.46
H -2.25 0.01 -2.32
H -0.72 -0.95 3.19
H -0.50 -2.00 -1.95
H -2.00 2.29 -2.85
H -1.07 -1.76 0.38
C 1.50 1.27 0.69
H 0.44 0.31 3.62
H 1.49 -2.59 1.76
H 2.51 -1.83 0.54

Structure: C[Si](C)(C)[C@@H]1CC[C@H](N)C1=O